# Calculated acidities (isolated molecules, 298.15 K, ±0.03 eV)

## N#CCOc1cccc(Cl)c1

ion formed: atom, deprotonation enthalpy (eV)
N#C[CH-]Oc1cccc(Cl)c1: C, 15.581

## O=C(Nc1nccnn1)C12CCC(OC(F)(F)F)C1CNC2

O=C([N-]c1nccnn1)C12CCC(OC(F)(F)F)C1CNC2: N, 14.500